Geometry (calculated, gas phase, Å, at the energy minimum)

44
C15H24N2O3
H -0.7076 2.0874 -4.5951
N 0.2816 -1.1913 0.8254
H 0.9397 -1.8929 -2.4159
C -0.8360 -1.8303 1.2015
C -1.5403 -1.3297 2.4404
C 1.1564 2.4602 -3.5658
H 1.2648 2.7034 -1.4306
C -3.0560 -1.5140 2.4025
C 2.4151 0.3804 -0.5445
C -0.2817 0.4140 -3.2952
H 2.8358 2.5489 -2.2017
C 1.0831 -1.6570 -0.2973
H -0.3458 1.0417 5.4361
H -2.2645 -2.3026 4.3015
H -0.6182 -1.7769 -1.6020
H -1.3208 2.1337 4.4396
N 2.3915 -1.0325 -0.1623
H -3.6368 -0.7526 2.8969
H -2.0591 1.3291 5.8531
H 0.6555 -0.4880 1.4459
C -1.0188 -0.1749 3.2130
O -0.0154 0.4569 2.9614
H 0.2615 -0.1305 -4.0756
H 3.4526 0.7155 -0.5092
H 1.2120 -2.7352 -0.1934
H 1.1519 3.5333 -3.7630
H -2.0716 -3.4207 2.8453
C -2.2469 -2.4292 3.2313
H -3.4214 -1.8944 1.4620
C 1.8102 2.1720 -2.2183
H 1.7505 1.9943 -4.3581
C 0.3905 -1.3641 -1.6294
O -1.3021 -2.7854 0.5892
H 3.0530 -1.5478 -0.7269
O -1.7945 0.1196 4.2664
H 1.8781 0.9528 0.2190
H -0.2059 0.6384 -1.1709
H -1.3049 0.0318 -3.2983
C 1.7953 0.6811 -1.9034
C -0.2640 1.9051 -3.6151
H -0.8809 2.4361 -2.8837
C 0.3730 0.1235 -1.9500
C -1.3417 1.2329 5.0467
H 2.3828 0.1578 -2.6719
SMILES: COC(=O)C1(C(=O)N[C@H]2C[C@@H]3CCCC[C@H]3CN2)CC1

44
C15H24N2O3
H 1.1052 2.0504 -2.9345
C 0.5916 -1.7333 1.4250
H 0.2302 3.8816 0.5425
H -1.1688 2.4024 -1.7163
O 1.6677 -1.6467 2.0063
C -1.2117 -3.2529 0.3044
H 2.1597 -3.6947 0.7525
N -0.8500 1.6036 1.5464
H -1.4845 1.3004 2.2721
C 0.7277 4.3909 -1.4949
H -2.8162 -5.8267 -0.7506
N -0.1641 -0.6679 1.1149
C 0.5989 1.4876 -0.9270
H -3.5676 -4.3481 -0.0872
H 1.6967 2.1379 0.8290
C 1.2631 1.2233 0.4235
C 1.1664 -4.1142 0.7357
H 0.9614 -3.8425 2.8995
H 2.5356 3.5456 -0.6939
C 0.4481 -4.2024 2.0220
H -1.0134 -0.8357 0.5955
C -2.7286 -4.7516 -0.6471
H -2.0049 0.8821 -0.1101
O -1.9379 -2.3531 -0.0626
C 0.0676 -3.0967 1.0392
C -0.6288 2.3963 -0.7625
H -0.2770 -4.9890 2.1514
C -1.5637 1.8086 0.2880
H 0.2461 0.5233 -1.3100
H -2.6850 -4.2726 -1.6213
H -1.1328 4.4533 -0.3962
H 2.4656 1.4389 -2.0066
H 2.6247 3.8982 -2.4062
C 1.9668 3.5117 -1.6262
C -0.2315 3.8374 -0.4457
H 1.0120 5.4140 -1.2443
C 0.2675 0.6946 1.4489
H 0.2169 4.4317 -2.4626
O -1.5049 -4.5386 0.0671
C 1.5769 2.0714 -1.9472
H 0.9394 -4.8397 -0.0281
H -2.3886 2.4958 0.4815
H 2.0696 0.4969 0.3157
H 0.7543 0.6288 2.4201
SMILES: COC(=O)C1(C(=O)N[C@H]2C[C@@H]3CCCC[C@@H]3CN2)CC1